Geometry, calculated (isolated molecules, Å, at the energy minimum)

22
C5H10N4O2Si
H -0.822 2.943 1.309
H -2.208 -0.247 -1.183
H 0.748 2.265 1.753
N 0.415 -2.938 -2.217
H -0.046 2.573 -1.707
N 0.111 -1.735 -1.633
H 2.034 -1.706 2.924
C 0.650 -1.804 -0.446
Si -0.388 0.885 0.045
N 1.078 -3.671 -1.451
H -0.728 1.556 2.400
C -2.152 0.422 -0.325
C -0.286 2.015 1.517
H 0.389 0.965 -2.296
O 1.737 -1.880 2.026
H -2.733 1.318 -0.552
C 0.444 1.635 -1.439
O 1.269 -2.960 -0.242
H 1.493 1.854 -1.237
N 1.061 -0.714 1.704
H -2.619 -0.070 0.529
C 0.554 -0.704 0.521
SMILES: C[Si](C)(C)/C(=N/O)c1nnno1